Calculated vibrations (isolated molecules, harmonic):

N#C[C@@H]1[C@H](B(O)O)CCC[C@H]1O, C7H12BNO3:

Vibrational wavenumbers, cm⁻¹: 40, 83, 126, 134, 157, 169, 235, 242, 292, 300, 362, 401, 419, 464, 515, 558, 582, 627, 656, 681, 692, 757, 836, 877, 890, 903, 978, 996, 1021, 1044, 1059, 1063, 1077, 1112, 1124, 1166, 1207, 1227, 1245, 1284, 1311, 1328, 1346, 1372, 1386, 1392, 1400, 1410, 1436, 1437, 1487, 1492, 1502, 2280, 3014, 3016, 3031, 3044, 3064, 3068, 3071, 3082, 3094, 3828, 3843, 3847
Zero-point energy: 5.404 eV
Entropy at 298.15 K (vibrations below 60 cm^-1 counted as 60): 445.3 J/(mol K)
Rotational constants (GHz): 1.291, 0.742, 0.622

N#C[C@H]1[C@H]2S[C@H]2C[C@H]1OC(F)(F)F, C7H6F3NOS:

Vibrational wavenumbers, cm⁻¹: 27, 54, 73, 112, 128, 190, 249, 295, 314, 345, 438, 470, 512, 548, 591, 606, 634, 649, 674, 760, 796, 855, 868, 920, 944, 987, 1019, 1056, 1070, 1078, 1106, 1151, 1183, 1233, 1240, 1260, 1302, 1313, 1328, 1337, 1356, 1375, 1444, 1479, 2303, 3040, 3049, 3112, 3136, 3185, 3193
Zero-point energy: 3.496 eV
Entropy at 298.15 K (vibrations below 60 cm^-1 counted as 60): 448.1 J/(mol K)
Rotational constants (GHz): 1.083, 0.554, 0.464

N#C[C@H]1[C@H](CC[C@]2(C=O)OCCCS2)CS[C@@H](F)OC[C@@H]1S, C14H20FNO3S3:

Vibrational wavenumbers, cm⁻¹: 25, 34, 42, 50, 69, 73, 100, 115, 127, 145, 167, 175, 185, 207, 227, 232, 232, 276, 282, 289, 306, 329, 341, 350, 362, 375, 379, 385, 398, 403, 417, 443, 497, 542, 550, 573, 583, 626, 695, 722, 751, 780, 798, 810, 835, 857, 860, 878, 894, 907, 925, 962, 968, 1006, 1024, 1031, 1033, 1048, 1070, 1082, 1097, 1105, 1108, 1116, 1135, 1157, 1166, 1187, 1202, 1217, 1232, 1237, 1247, 1266, 1274, 1287, 1304, 1317, 1319, 1323, 1338, 1355, 1380, 1385, 1389, 1391, 1400, 1405, 1413, 1426, 1434, 1473, 1478, 1480, 1482, 1498, 1514, 1517, 1772, 2285, 2709, 2937, 3026, 3026, 3029, 3038, 3039, 3043, 3046, 3048, 3076, 3081, 3086, 3094, 3094, 3101, 3115, 3115, 3135, 3149
Zero-point energy: 9.048 eV
Entropy at 298.15 K (vibrations below 60 cm^-1 counted as 60): 655.8 J/(mol K)
Rotational constants (GHz): 0.283, 0.203, 0.156

N#C[C@H]1[C@H](CC[C@@]2(C=O)OCCCS2)CS[C@H](F)OC[C@@H]1S, C14H20FNO3S3:

Vibrational wavenumbers, cm⁻¹: 22, 32, 37, 50, 78, 84, 89, 96, 122, 136, 157, 162, 193, 207, 231, 240, 241, 259, 272, 291, 338, 341, 344, 358, 372, 377, 390, 395, 404, 425, 440, 461, 527, 544, 575, 580, 613, 638, 696, 712, 752, 793, 796, 818, 844, 848, 861, 882, 906, 909, 922, 946, 969, 985, 993, 1022, 1025, 1041, 1048, 1070, 1080, 1088, 1105, 1114, 1131, 1137, 1166, 1188, 1205, 1214, 1227, 1235, 1249, 1273, 1281, 1305, 1310, 1314, 1322, 1325, 1337, 1351, 1376, 1379, 1388, 1391, 1400, 1403, 1407, 1423, 1425, 1471, 1472, 1478, 1486, 1496, 1501, 1518, 1764, 2282, 2702, 2942, 3020, 3041, 3041, 3048, 3052, 3056, 3070, 3072, 3078, 3091, 3094, 3097, 3101, 3117, 3122, 3131, 3136, 3149
Zero-point energy: 9.059 eV
Entropy at 298.15 K (vibrations below 60 cm^-1 counted as 60): 656.5 J/(mol K)
Rotational constants (GHz): 0.372, 0.132, 0.108